## Proton affinities (computed, isolated molecules, 298.15 K, ±1.9 kJ/mol)

### OCC(Br)C(F)(F)F

| ion formed | atom | proton affinity (kJ/mol) |
| --- | --- | --- |
| [OH2+]CC(Br)C(F)(F)F | O | 748.0 |

### SCSCC1CC1

| ion formed | atom | proton affinity (kJ/mol) |
| --- | --- | --- |
| SC[SH+]CC1CC1 | S | 841.8 |
| [SH2+]CSCC1CC1 | S | 805.4 |